Proton affinities of COc1ccc(CC(=O)C2CC2)cc1, computed (isolated molecules, 298.15 K, from a machine-learned potential, ±0.6 kcal/mol):

ion formed	atom	proton affinity (kcal/mol)
COc1ccc(CC(=[OH+])C2CC2)cc1	O	214.1
C[OH+]c1ccc(CC(=O)C2CC2)cc1	O	190.8